# Vibrations, computed (gas phase, harmonic)

## O=C[C@@H]1CS[C@H]2CCC[C@@H]2C1, C9H14OS

Vibrational wavenumbers, cm⁻¹: 56, 74, 114, 163, 186, 210, 291, 312, 324, 367, 404, 446, 549, 620, 647, 762, 793, 810, 844, 846, 887, 913, 918, 956, 976, 1016, 1031, 1037, 1083, 1103, 1127, 1147, 1167, 1176, 1219, 1247, 1256, 1268, 1277, 1283, 1302, 1322, 1327, 1343, 1351, 1365, 1376, 1407, 1420, 1468, 1491, 1495, 1502, 1521, 1776, 2908, 3000, 3006, 3012, 3018, 3041, 3052, 3056, 3064, 3070, 3095, 3108, 3121, 3123
Zero-point energy: 5.892 eV
Entropy at 298.15 K (vibrations below 60 cm^-1 counted as 60): 424.7 J/(mol K)
Rotational constants (GHz): 1.856, 0.640, 0.501

## O=C[C@@H]1CS[C@H]2CCC[C@H]2C1, C9H14OS

Vibrational wavenumbers, cm⁻¹: 62, 86, 111, 157, 188, 219, 270, 300, 326, 372, 405, 567, 608, 636, 665, 732, 790, 811, 832, 845, 860, 892, 907, 936, 974, 1009, 1028, 1045, 1064, 1091, 1096, 1151, 1165, 1194, 1222, 1241, 1250, 1258, 1276, 1290, 1302, 1315, 1334, 1339, 1361, 1370, 1382, 1400, 1421, 1468, 1490, 1492, 1496, 1517, 1777, 2906, 3001, 3015, 3021, 3044, 3053, 3060, 3062, 3062, 3074, 3095, 3104, 3120, 3123
Zero-point energy: 5.898 eV
Entropy at 298.15 K (vibrations below 60 cm^-1 counted as 60): 421.5 J/(mol K)
Rotational constants (GHz): 1.991, 0.660, 0.558

## C=C[C@@H](O/C=C/c1ccco1)c1ccc(N)cc1, C15H15NO2

Vibrational wavenumbers, cm⁻¹: 25, 29, 40, 63, 86, 97, 129, 155, 177, 205, 237, 274, 279, 322, 367, 393, 401, 415, 430, 514, 520, 572, 604, 610, 626, 649, 661, 682, 735, 740, 791, 816, 824, 829, 830, 839, 870, 871, 899, 946, 948, 949, 958, 967, 975, 1001, 1018, 1029, 1033, 1091, 1102, 1132, 1144, 1183, 1193, 1199, 1228, 1256, 1291, 1294, 1307, 1314, 1320, 1348, 1355, 1363, 1376, 1426, 1448, 1472, 1540, 1558, 1610, 1636, 1657, 1674, 1692, 1710, 2994, 3157, 3158, 3171, 3172, 3180, 3194, 3212, 3219, 3257, 3257, 3268, 3293, 3568, 3670
Zero-point energy: 7.261 eV
Entropy at 298.15 K (vibrations below 60 cm^-1 counted as 60): 544.6 J/(mol K)
Rotational constants (GHz): 0.531, 0.253, 0.190

## C=C[C@@H](O/C=C\c1ccco1)c1ccc(N)cc1, C15H15NO2

Vibrational wavenumbers, cm⁻¹: 8, 27, 40, 60, 68, 99, 108, 170, 184, 208, 220, 276, 286, 337, 372, 386, 414, 435, 476, 498, 554, 568, 609, 618, 639, 649, 663, 685, 738, 741, 754, 804, 820, 824, 830, 840, 864, 880, 900, 916, 948, 952, 959, 976, 992, 1020, 1028, 1032, 1038, 1094, 1099, 1111, 1121, 1144, 1170, 1196, 1229, 1235, 1260, 1280, 1306, 1310, 1326, 1341, 1356, 1385, 1406, 1449, 1453, 1473, 1538, 1560, 1617, 1635, 1658, 1675, 1694, 1706, 2986, 3150, 3164, 3167, 3172, 3172, 3182, 3193, 3220, 3245, 3259, 3283, 3291, 3567, 3669
Zero-point energy: 7.257 eV
Entropy at 298.15 K (vibrations below 60 cm^-1 counted as 60): 545.5 J/(mol K)
Rotational constants (GHz): 0.704, 0.216, 0.191

## FC(F)c1oncc1O[C@@H](Cl)/C=C/OCc1ccccc1, C14H12ClF2NO3

Vibrational wavenumbers, cm⁻¹: 11, 16, 26, 32, 38, 48, 62, 109, 130, 136, 162, 168, 234, 254, 278, 302, 328, 360, 396, 408, 420, 429, 452, 472, 542, 592, 619, 626, 648, 658, 709, 714, 720, 737, 749, 802, 824, 835, 863, 872, 925, 945, 968, 971, 980, 992, 1010, 1018, 1035, 1050, 1066, 1105, 1106, 1108, 1174, 1177, 1192, 1197, 1202, 1226, 1233, 1269, 1290, 1300, 1306, 1330, 1354, 1361, 1380, 1398, 1410, 1422, 1440, 1489, 1506, 1530, 1534, 1636, 1656, 1703, 1715, 3040, 3083, 3112, 3113, 3166, 3183, 3188, 3191, 3200, 3210, 3223, 3264
Zero-point energy: 6.600 eV
Entropy at 298.15 K (vibrations below 60 cm^-1 counted as 60): 603.4 J/(mol K)
Rotational constants (GHz): 0.356, 0.167, 0.127

## NC(=O)[C@@H]1CCC[C@H]1P(=O)(O)O, C6H12NO4P

Vibrational wavenumbers, cm⁻¹: 37, 52, 65, 125, 173, 210, 216, 238, 279, 292, 305, 321, 386, 420, 461, 505, 530, 551, 609, 644, 706, 736, 771, 850, 863, 905, 934, 958, 967, 976, 1007, 1047, 1051, 1090, 1102, 1127, 1170, 1193, 1230, 1247, 1271, 1297, 1304, 1316, 1324, 1345, 1352, 1365, 1428, 1499, 1506, 1524, 1632, 1722, 3028, 3044, 3052, 3056, 3062, 3096, 3116, 3125, 3397, 3608, 3748, 3852
Zero-point energy: 5.295 eV
Entropy at 298.15 K (vibrations below 60 cm^-1 counted as 60): 463.2 J/(mol K)
Rotational constants (GHz): 1.150, 0.726, 0.514